Bond lengths and angles (computed, isolated molecules, atoms numbered as in the SMILES, hydrogens last):

COC(=O)N1CCCCCC1:

bond	length (Å)
C1-O2	1.428
O2-C3	1.354
C3=O4	1.215
C3-N5	1.354
N5-C6	1.455
C6-C7	1.527
C7-C8	1.530
C8-C9	1.529
C9-C10	1.525
C10-C11	1.524
C11-N5	1.455

angle	value (degrees)
C1-O2-C3	113.5
O2-C3-O4	122.9
O2-C3-N5	112.4
O4-C3-N5	124.7
C3-N5-C6	123.4
C3-N5-C11	116.7
C6-N5-C11	119.9
N5-C6-C7	112.7
C6-C7-C8	114.3
C7-C8-C9	113.3
C8-C9-C10	115.4
C9-C10-C11	114.4
C10-C11-N5	112.1

CC#CCC(=O)CCO:

bond	length (Å)
C1-C2	1.460
C2#C3	1.206
C3-C4	1.460
C4-C5	1.523
C5=O6	1.213
C5-C7	1.507
C7-C8	1.517
C8-O9	1.414

angle	value (degrees)
C1-C2-C3	179.7
C2-C3-C4	179.0
C3-C4-C5	114.5
C4-C5-O6	119.8
C4-C5-C7	117.9
O6-C5-C7	122.2
C5-C7-C8	112.4
C7-C8-O9	112.2

C=C[C@H](C#N)C[C@H](C=C)[C@@H]1CO1:

bond	length (Å)
C1=C2	1.330
C2-C3	1.506
C3-C4	1.466
C4#N5	1.156
C3-C6	1.539
C6-C7	1.524
C7-C8	1.504
C8=C9	1.332
C7-C10	1.511
C10-C11	1.464
C11-O12	1.431
O12-C10	1.425

angle	value (degrees)
C1-C2-C3	125.7
C2-C3-C4	111.7
C2-C3-C6	110.8
C4-C3-C6	110.6
C3-C4-N5	179.0
C3-C6-C7	114.1
C6-C7-C8	113.3
C6-C7-C10	111.3
C8-C7-C10	108.7
C7-C8-C9	126.4
C7-C10-C11	122.0
C7-C10-O12	115.6
C11-C10-O12	59.4
C10-C11-O12	58.9